# Bond dissociation enthalpies of CC(=O)Nc1nccc(N)n1 (computed, isolated molecules, 298.15 K, ±0.02 eV)

bond  radicals formed               bond dissociation enthalpy (eV)
C-H   CC(=O)Nc1nc[c]c(N)n1 + [H]    5.018
C-N   CC([NH])=O + Nc1ccn[c]n1      4.895
C-N   CC(=O)Nc1n[c]ccn1 + [NH2]     4.698
C-H   CC(=O)Nc1n[c]cc(N)n1 + [H]    4.668
N-H   CC(=O)[N]c1nccc(N)n1 + [H]    4.648
N-H   CC(=O)Nc1nccc([NH])n1 + [H]   4.379
C-H   [CH2]C(=O)Nc1nccc(N)n1 + [H]  4.247
C-N   C[C]=O + [NH]c1nccc(N)n1      4.010
C-C   [CH3] + Nc1ccnc(N[C]=O)n1     3.824